Tautomeric equilibria, computed (gas phase, 298.15 K, ±0.5 kcal/mol)

| tautomer A | tautomer B | ΔH (A to B) (kcal/mol) | ΔG (A to B) (kcal/mol) | B at equilibrium (%) |
| --- | --- | --- | --- | --- |
| CS(=O)(=O)c1coc(=O)[nH]1 | CS(=O)(=O)c1coc(O)n1 | 8.6 | 8.8 | <1 |